# Bond dissociation enthalpies, computed (isolated molecules, 298.15 K, ±0.02 eV)

## CC(C)c1csc(CO)n1

| bond | radicals formed | bond dissociation enthalpy (eV) |
| --- | --- | --- |
| C-C | [CH3] + C[CH]c1csc(CO)n1 | 3.352 |
| C-H | CC(C)c1csc([CH]O)n1 + [H] | 3.434 |
| C-O | [CH2]c1nc(C(C)C)cs1 + [OH] | 3.500 |
| C-H | C[C](C)c1csc(CO)n1 + [H] | 3.726 |
| C-C | CC(C)c1cs[c]n1 + [CH2]O | 4.342 |
| C-H | [CH2]C(C)c1csc(CO)n1 + [H] | 4.440 |
| C-C | C[CH]C + OCc1n[c]cs1 | 4.581 |
| O-H | CC(C)c1csc(C[O])n1 + [H] | 4.601 |
| C-H | CC(C)c1[c]sc(CO)n1 + [H] | 5.130 |

## COCC=[N+]=[N-]

| bond | radicals formed | bond dissociation enthalpy (eV) |
| --- | --- | --- |
| C-O | C[O] + [CH2]C=[N+]=[N-] | 2.962 |
| C-H | CO[CH]C=[N+]=[N-] + [H] | 3.191 |
| C-O | [CH3] + [N-]=[N+]=CC[O] | 3.630 |
| C-C | [CH2]OC + [CH]=[N+]=[N-] | 3.634 |
| C-H | [CH2]OCC=[N+]=[N-] + [H] | 4.186 |
| C-H | COC[C]=[N+]=[N-] + [H] | 4.199 |